Conformers (computed, gas phase, atoms numbered as in the SMILES, hydrogens last, machine-learned potential, ±0.1 kcal/mol)

O=C(S)CBr:

conformer,shape,relative energy (kcal/mol)
1,O1-C2-S3-H6 4°; O1-C2-C4-Br5 156°,0.00
2,O1-C2-S3-H6 -175°; O1-C2-C4-Br5 128°,0.70
3,O1-C2-S3-H6 -179°; O1-C2-C4-Br5 0°,1.73

O=C(S)C[C@@H]1CO1:

conformer,shape,relative energy (kcal/mol)
1,O1-C2-S3-H8 -177°; O1-C2-C4-C5 121°; C2-C4-C5-C6 151°,0.00
2,O1-C2-S3-H8 1°; O1-C2-C4-C5 0°; C2-C4-C5-C6 -93°,0.40
3,O1-C2-S3-H8 3°; O1-C2-C4-C5 28°; C2-C4-C5-C6 152°,0.48
4,O1-C2-S3-H8 -180°; O1-C2-C4-C5 1°; C2-C4-C5-C6 -93°,1.21
5,O1-C2-S3-H8 -2°; O1-C2-C4-C5 -146°; C2-C4-C5-C6 142°,1.29

O=C(S)COc1ccccc1:

conformer,shape,relative energy (kcal/mol)
1,O1-C2-S3-H12 1°; O1-C2-C4-O5 160°; C2-C4-O5-C6 -77°; C4-O5-C6-C7 -177°,0.00
2,O1-C2-S3-H12 -179°; O1-C2-C4-O5 154°; C2-C4-O5-C6 -74°; C4-O5-C6-C7 -177°,0.06
3,O1-C2-S3-H12 1°; O1-C2-C4-O5 176°; C2-C4-O5-C6 176°; C4-O5-C6-C7 3°,0.45
4,O1-C2-S3-H12 179°; O1-C2-C4-O5 -175°; C2-C4-O5-C6 -179°; C4-O5-C6-C7 180°,0.99
5,O1-C2-S3-H12 4°; O1-C2-C4-O5 13°; C2-C4-O5-C6 73°; C4-O5-C6-C7 -1°,1.93

O=C(S)Cc1cccs1:

conformer,shape,relative energy (kcal/mol)
1,O1-C2-S3-H10 -176°; O1-C2-C4-C5 140°; C2-C4-C5-C6 111°,0.00
2,O1-C2-S3-H10 -2°; O1-C2-C4-C5 90°; C2-C4-C5-C6 108°,0.14
3,O1-C2-S3-H10 -2°; O1-C2-C4-C5 88°; C2-C4-C5-C6 -81°,0.30
4,O1-C2-S3-H10 176°; O1-C2-C4-C5 -129°; C2-C4-C5-C6 64°,0.35
5,O1-C2-S3-H10 -2°; O1-C2-C4-C5 -45°; C2-C4-C5-C6 94°,0.72

O=C([SiH3])CCc1ccccc1:

conformer,shape,relative energy (kcal/mol)
1,O1-C2-C4-C5 75°; C2-C4-C5-C6 60°; C4-C5-C6-C7 79°,0.00
2,O1-C2-C4-C5 0°; C2-C4-C5-C6 -180°; C4-C5-C6-C7 -90°,0.04
3,O1-C2-C4-C5 -3°; C2-C4-C5-C6 179°; C4-C5-C6-C7 -88°,0.04
4,O1-C2-C4-C5 13°; C2-C4-C5-C6 76°; C4-C5-C6-C7 83°,0.06
5,O1-C2-C4-C5 143°; C2-C4-C5-C6 -48°; C4-C5-C6-C7 137°,0.80

O=C([SiH3])C[SiH3]:

conformer,shape,relative energy (kcal/mol)
1,O1-C2-C4-Si5 95°,0.00
2,O1-C2-C4-Si5 0°,1.19